## Conformers of C=CCCN(C)/C=C\CN, computed (gas phase, atoms numbered as in the SMILES, hydrogens last, machine-learned potential, ±0.004 eV)

{"conformer": "1", "shape": "C1-C2-C3-C4 -113°; C2-C3-C4-N5 -176°; C3-C4-N5-C6 -70°; C4-N5-C7-C8 -157°; C7-C8-C9-N10 -89°", "relative_energy_ev": 0.000}
{"conformer": "2", "shape": "C1-C2-C3-C4 118°; C2-C3-C4-N5 62°; C3-C4-N5-C6 66°; C4-N5-C7-C8 157°; C7-C8-C9-N10 97°", "relative_energy_ev": 0.006}
{"conformer": "3", "shape": "C1-C2-C3-C4 123°; C2-C3-C4-N5 -60°; C3-C4-N5-C6 88°; C4-N5-C7-C8 151°; C7-C8-C9-N10 -84°", "relative_energy_ev": 0.014}
{"conformer": "4", "shape": "C1-C2-C3-C4 -122°; C2-C3-C4-N5 58°; C3-C4-N5-C6 62°; C4-N5-C7-C8 158°; C7-C8-C9-N10 97°", "relative_energy_ev": 0.016}
{"conformer": "5", "shape": "C1-C2-C3-C4 115°; C2-C3-C4-N5 176°; C3-C4-N5-C6 72°; C4-N5-C7-C8 153°; C7-C8-C9-N10 -138°", "relative_energy_ev": 0.024}